Computed forces (±0.009 eV/Å), one bond to hydrogen stretched or pressed. Atoms in the order of the SMILES, hydrogens last

molecule	bond	relaxed length (Å)	length (Å)	force on H, away from its neighbour (eV/Å)	energy above the relaxed shape (eV)
CCCO/C=C\C(C)(C)C	C9–H24	1.09	1.00	3.76	0.15